Deprotonation enthalpies of OCCOO, computed (gas phase, 298.15 K, machine-learned potential, ±0.4 kcal/mol):

ion formed,atom,deprotonation enthalpy (kcal/mol)
[O-]OCCO,O,354.2
[O-]CCOO,O,354.3